**Heats of reaction (computed, gas phase, 298.15 K, ±2 to 4 kJ/mol)**

reaction	ΔH (kJ/mol)	Gibbs energy of reaction (kJ/mol)
C=CCCC=NO + bromine, BrBr -> ON=CCCC(Br)CBr	-127.0	-75.8
C=CCCC=NO + methane, C -> propene, C=CC + CCC=NO	9.2	2.1
C=CCCC=NO + 1,3-butadiene, C=CC=C -> ON=CCCC1CC=CCC1	-167.5	-103.0
C=CCCC=NO + methane, C -> C=CCCC + C=NO	28.1	21.8
Nc1ccc(C(N)(O)Cc2cccs2)cc1 + chlorine, ClCl -> Nc1ccc(C(N)(O)Cc2cc(Cl)cs2)cc1 + hydrogen chloride, Cl	-117.4	-114.9
Nc1ccc(C(N)(O)Cc2cccs2)cc1 + chlorine, ClCl -> Nc1ccc(C(N)(O)C(Cl)c2cccs2)cc1 + hydrogen chloride, Cl	-124.4	-120.7
Nc1ccc(C(N)(O)Cc2cccs2)cc1 + chlorine, ClCl -> Nc1ccc(C(N)(O)Cc2cccs2)c(Cl)c1 + hydrogen chloride, Cl	-113.2	-109.3
Nc1ccc(C(N)(O)Cc2cccs2)cc1 + nitric acid, O[N+](=O)[O-] -> Nc1ccc(C(N)(O)Cc2cccs2)c([N+](=O)[O-])c1 + water, O	-107.4	-98.3
COc1nc(OC(C)=O)co1 + chlorine, ClCl -> CC(=O)Oc1coc(OCCl)n1 + hydrogen chloride, Cl	-116.0	-112.8
COc1nc(OC(C)=O)co1 + chlorine, ClCl -> COc1nc(OC(=O)CCl)co1 + hydrogen chloride, Cl	-93.6	-90.0
COc1nc(OC(C)=O)co1 + methane, C -> ethane, CC + COc1nc(OC=O)co1	43.5	42.8
COc1nc(OC(C)=O)co1 + nitric acid, O[N+](=O)[O-] -> COc1nc(OC(C)=O)c([N+](=O)[O-])o1 + water, O	-91.9	-85.7
CS(=O)(=O)N1CCC([N+](=O)[O-])CC1=O + chlorine, ClCl -> CS(=O)(=O)N1CC(Cl)C([N+](=O)[O-])CC1=O + hydrogen chloride, Cl	-108.9	-106.7
CS(=O)(=O)N1CCC([N+](=O)[O-])CC1=O + 3 hydrogen, [H][H] -> CS(=O)(=O)N1CCC(N)CC1=O + 2 water, O	-439.6	-426.7
CS(=O)(=O)N1CCC([N+](=O)[O-])CC1=O + chlorine, ClCl -> CS(=O)(=O)N1C(=O)CC([N+](=O)[O-])CC1Cl + hydrogen chloride, Cl	-123.4	-121.1
CC(C)(C)c1[nH]nc2cccnc12 + nitric acid, O[N+](=O)[O-] -> CC(C)(C)c1[nH]nc2ccc([N+](=O)[O-])nc12 + water, O	-126.0	-120.0
CC(C)(C)c1[nH]nc2cccnc12 + chlorine, ClCl -> CC(C)(CCl)c1[nH]nc2cccnc12 + hydrogen chloride, Cl	-121.2	-118.3
CC(C)(C)c1[nH]nc2cccnc12 + chlorine, ClCl -> CC(C)(C)c1[nH]nc2cc(Cl)cnc12 + hydrogen chloride, Cl	-120.0	-118.2
CC(C)(C)c1[nH]nc2cccnc12 + nitric acid, O[N+](=O)[O-] -> CC(C)(C)c1[nH]nc2c([N+](=O)[O-])ccnc12 + water, O	-104.5	-98.8
COC(=O)CC=Cc1cccc(N(C)C)c1 + methane, C -> CC=Cc1cccc(N(C)C)c1 + methyl acetate, COC(C)=O	7.3	-7.0
COC(=O)CC=Cc1cccc(N(C)C)c1 + hydrogen chloride, Cl -> COC(=O)CC(Cl)Cc1cccc(N(C)C)c1	-63.0	-13.4
COC(=O)CC=Cc1cccc(N(C)C)c1 + 1,3-butadiene, C=CC=C -> COC(=O)CC1CC=CCC1c1cccc(N(C)C)c1	-167.4	-100.5
COC(=O)CC=Cc1cccc(N(C)C)c1 + nitric acid, O[N+](=O)[O-] -> COC(=O)CC=Cc1cc(N(C)C)ccc1[N+](=O)[O-] + water, O	-126.2	-120.4
C#CC1C=CC=C1 + hydrogen, [H][H] -> C=CC1C=CC=C1	-176.0	-138.8
C#CC1C=CC=C1 + hydrogen bromide, Br -> C#CC1C=CCC1Br	-56.9	-12.4
C#CC1C=CC=C1 + water, O -> C#CC1C=CC(O)C1	-31.9	15.0
C#CC1C=CC=C1 + chlorine, ClCl -> C#CC1(Cl)C=CC=C1 + hydrogen chloride, Cl	-104.5	-102.3
O=C1CC1c1ccc(Cl)cc1 + methanol, CO -> COC1(O)CC1c1ccc(Cl)cc1	-93.9	-38.5
O=C1CC1c1ccc(Cl)cc1 + nitric acid, O[N+](=O)[O-] -> O=C1CC1c1ccc(Cl)c([N+](=O)[O-])c1 + water, O	-96.2	-90.1
O=C1CC1c1ccc(Cl)cc1 + nitric acid, O[N+](=O)[O-] -> O=C1CC1c1ccc(Cl)cc1[N+](=O)[O-] + water, O	-113.1	-106.3
O=C1CC1c1ccc(Cl)cc1 + hydroxylamine, NO -> ON=C1CC1c1ccc(Cl)cc1 + water, O	-53.9	-47.2